## Computed reaction enthalpies from bond strengths (isolated molecules, 298.15 K, bond dissociation enthalpies in kJ/mol, ±2 kJ/mol)

CN(C)C1CCCC(CO)N1 + CCl → CC(O)C1CCCC(N(C)C)N1 + Cl: ΔH -46.0 kJ/mol
  broken: C-H in CN(C)C1CCCC(CO)N1 394.4, C-Cl in CCl 349.7
  formed: C-C in CC(O)C1CCCC(N(C)C)N1 359.0, H-Cl in Cl 431.1